Acidities, calculated (isolated molecules, 298.15 K, from a machine-learned potential, ±0.5 kcal/mol)

**C1CCC2NC2SC1**

ion formed: atom, deprotonation enthalpy (kcal/mol)
C1CCC2[N-]C2SC1: N, 372.3

**C1CCC2NCCC2C1**

C1CCC2[N-]CCC2C1: N, 388.1

**C1CCC2NNCC2C1**

C1CCC2[N-]NCC2C1: N, 384.4
C1CCC2N[N-]CC2C1: N, 387.3

**C1CCC2OCC2NC1**

C1CCC2OCC2[N-]C1: N, 381.0